**Geometry of Cc1cc(S/C=C/[C@]2(C(F)F)CCc3nonc3S2)c(C)s1, C14H14F2N2OS3 (computed, gas phase, Å, at the energy minimum)**

Rotational constants (GHz): 0.363, 0.155, 0.123

36
Cc1cc(S/C=C/[C@]2(C(F)F)CCc3nonc3S2)c(C)s1 C14H14F2N2OS3
C -0.571 1.717 2.964
H 2.296 -3.965 -1.403
S -0.317 1.396 -2.047
C 0.494 -0.115 -2.443
F -3.910 1.767 1.398
C 0.804 1.133 2.646
S 1.359 -2.152 -3.688
H -0.488 2.806 3.011
H -2.717 3.234 2.013
C 1.321 -0.829 -1.517
N 1.696 -1.154 2.282
S -2.118 -0.403 2.033
N -0.211 -2.288 1.819
F -3.291 2.013 3.472
H -0.723 2.749 0.460
H 3.713 -3.015 -1.845
C 2.733 -2.968 -1.372
C -0.329 -0.258 -4.886
C 1.850 -1.968 -2.043
H 1.484 1.292 3.481
C -0.501 -1.040 2.060
H -1.162 0.377 -4.588
H 1.505 -0.507 -0.502
O 1.155 -2.372 1.963
H 1.233 1.635 1.778
H -1.335 -0.117 -0.451
H 2.865 -2.690 -0.329
C -0.996 0.911 -0.508
C -1.629 1.358 1.900
C -1.104 1.733 0.537
H 0.312 0.317 -5.554
H -0.922 1.373 3.936
C 0.415 -0.711 -3.673
C -2.889 2.171 2.188
H -0.721 -1.106 -5.445
C 0.697 -0.323 2.350